Proton affinities (computed, isolated molecules, 298.15 K, ±0.03 eV):

**COC(=O)c1cc2ccc(C3CC3)cc2o1**

| ion formed | atom | proton affinity (eV) |
| --- | --- | --- |
| COC(=[OH+])c1cc2ccc(C3CC3)cc2o1 | O | 9.118 |
| C[OH+]C(=O)c1cc2ccc(C3CC3)cc2o1 | O | 8.172 |

**COC(=O)c1cc2ccc(C=O)cc2o1**

| ion formed | atom | proton affinity (eV) |
| --- | --- | --- |
| COC(=O)c1cc2ccc(C=[OH+])cc2o1 | O | 8.765 |
| COC(=[OH+])c1cc2ccc(C=O)cc2o1 | O | 8.762 |
| C[OH+]C(=O)c1cc2ccc(C=O)cc2o1 | O | 7.839 |

**COC(=O)c1cc2ccc(CN)cc2o1**

| ion formed | atom | proton affinity (eV) |
| --- | --- | --- |
| COC(=O)c1cc2ccc(C[NH3+])cc2o1 | N | 9.546 |
| COC(=[OH+])c1cc2ccc(CN)cc2o1 | O | 9.126 |
| C[OH+]C(=O)c1cc2ccc(CN)cc2o1 | O | 8.183 |

**COC(=O)c1cc2ccc(CO)cc2o1**

| ion formed | atom | proton affinity (eV) |
| --- | --- | --- |
| COC(=[OH+])c1cc2ccc(CO)cc2o1 | O | 9.083 |
| COC(=O)c1cc2ccc(C[OH2+])cc2o1 | O | 8.303 |
| C[OH+]C(=O)c1cc2ccc(CO)cc2o1 | O | 8.141 |

**COC(=O)c1cc2ccc(N(C)C)cc2o1**

| ion formed | atom | proton affinity (eV) |
| --- | --- | --- |
| COC(=O)c1cc2ccc([NH+](C)C)cc2o1 | N | 9.716 |
| COC(=[OH+])c1cc2ccc(N(C)C)cc2o1 | O | 9.459 |
| C[OH+]C(=O)c1cc2ccc(N(C)C)cc2o1 | O | 8.453 |

**COC(=O)c1cc2ccc(N)cc2o1**

| ion formed | atom | proton affinity (eV) |
| --- | --- | --- |
| COC(=[OH+])c1cc2ccc(N)cc2o1 | O | 9.306 |
| COC(=O)c1cc2ccc([NH3+])cc2o1 | N | 9.073 |
| C[OH+]C(=O)c1cc2ccc(N)cc2o1 | O | 8.314 |